**Calculated bond dissociation enthalpy by substituent (isolated molecules, 298.15 K, ±0.5 kcal/mol)**

{"substituent": "vinyl", "molecule": "C=CCC(C)(O)OC", "product": "[CH2]C=C + CO[C](C)O", "bond_dissociation_enthalpy_kcal_per_mol": 74.5}
{"substituent": "phenyl", "molecule": "COC(C)(O)Cc1ccccc1", "product": "CO[C](C)O + [CH2]c1ccccc1", "bond_dissociation_enthalpy_kcal_per_mol": 76.8}
{"substituent": "cyano", "molecule": "COC(C)(O)CC#N", "product": "CO[C](C)O + [CH2]C#N", "bond_dissociation_enthalpy_kcal_per_mol": 81.3}
{"substituent": "chloro", "molecule": "COC(C)(O)CCl", "product": "CO[C](C)O + [CH2]Cl", "bond_dissociation_enthalpy_kcal_per_mol": 86.4}
{"substituent": "dihydroxyboryl", "molecule": "COC(C)(O)CB(O)O", "product": "CO[C](C)O + [CH2]B(O)O", "bond_dissociation_enthalpy_kcal_per_mol": 87.0}
{"substituent": "hydroxy", "molecule": "COC(C)(O)CO", "product": "CO[C](C)O + [CH2]O", "bond_dissociation_enthalpy_kcal_per_mol": 87.8}
{"substituent": "H", "molecule": "COC(C)(C)O", "product": "CO[C](C)O + [CH3]", "bond_dissociation_enthalpy_kcal_per_mol": 88.3}
{"substituent": "fluoro", "molecule": "COC(C)(O)CF", "product": "CO[C](C)O + [CH2]F", "bond_dissociation_enthalpy_kcal_per_mol": 89.0}

{"substituent": "hydroxy", "molecule": "COOCC(=O)CO", "product": "COOCC(=O)[CH]O + [H]", "bond_dissociation_enthalpy_kcal_per_mol": 80.2}
{"substituent": "acetamido", "molecule": "COOCC(=O)CNC(C)=O", "product": "COOCC(=O)[CH]NC(C)=O + [H]", "bond_dissociation_enthalpy_kcal_per_mol": 80.9}
{"substituent": "formyl", "molecule": "COOCC(=O)CC=O", "product": "COOCC(=O)[CH]C=O + [H]", "bond_dissociation_enthalpy_kcal_per_mol": 90.9}
{"substituent": "ethyl", "molecule": "CCCC(=O)COOC", "product": "CC[CH]C(=O)COOC + [H]", "bond_dissociation_enthalpy_kcal_per_mol": 91.4}
{"substituent": "aminomethyl", "molecule": "COOCC(=O)CCN", "product": "COOCC(=O)[CH]CN + [H]", "bond_dissociation_enthalpy_kcal_per_mol": 94.1}
{"substituent": "H", "molecule": "COOCC(C)=O", "product": "[CH2]C(=O)COOC + [H]", "bond_dissociation_enthalpy_kcal_per_mol": 96.0}
{"substituent": "nitro", "molecule": "COOCC(=O)C[N+](=O)[O-]", "product": "COOCC(=O)[CH][N+](=O)[O-] + [H]", "bond_dissociation_enthalpy_kcal_per_mol": 97.3}

{"substituent": "dimethylamino", "molecule": "CN(C)CC(=S)OCBr", "product": "CN(C)CC(=S)O[CH]Br + [H]", "bond_dissociation_enthalpy_kcal_per_mol": 98.6}
{"substituent": "H", "molecule": "CC(=S)OCBr", "product": "CC(=S)O[CH]Br + [H]", "bond_dissociation_enthalpy_kcal_per_mol": 99.2}
{"substituent": "phenoxy", "molecule": "S=C(COc1ccccc1)OCBr", "product": "S=C(COc1ccccc1)O[CH]Br + [H]", "bond_dissociation_enthalpy_kcal_per_mol": 99.2}
{"substituent": "methylthio", "molecule": "CSCC(=S)OCBr", "product": "CSCC(=S)O[CH]Br + [H]", "bond_dissociation_enthalpy_kcal_per_mol": 99.3}
{"substituent": "chloromethyl", "molecule": "S=C(CCCl)OCBr", "product": "S=C(CCCl)O[CH]Br + [H]", "bond_dissociation_enthalpy_kcal_per_mol": 99.4}
{"substituent": "hydroxy", "molecule": "OCC(=S)OCBr", "product": "OCC(=S)O[CH]Br + [H]", "bond_dissociation_enthalpy_kcal_per_mol": 99.5}